# Calculated bond lengths and angles of O=C(CO)C(=O)CCl (gas phase, atoms numbered as in the SMILES, hydrogens last)

bond: length (Å)
O1=C2: 1.210
C2-C3: 1.502
C3-O4: 1.397
C2-C5: 1.529
C5=O6: 1.207
C5-C7: 1.507
C7-Cl8: 1.782
C3-H9: 1.093
C3-H10: 1.095
O4-H11: 0.965
C7-H12: 1.085
C7-H13: 1.083

angle: value (degrees)
O1-C2-C3: 122.2
O1-C2-C5: 120.3
C3-C2-C5: 117.5
C2-C3-O4: 111.2
C2-C5-O6: 120.0
C2-C5-C7: 116.5
O6-C5-C7: 123.5
C5-C7-Cl8: 106.9